Computed geometry (gas phase, Å, at the energy minimum)

37
C14H18ClN3O
H -0.14 2.46 -1.81
H -3.45 0.84 -0.25
H -1.53 3.14 -0.19
H 1.56 2.36 -2.27
C 3.55 -1.81 -0.16
H -2.71 -4.75 1.12
H -2.57 -4.10 -0.37
H -3.71 -2.45 0.82
H -1.47 -3.06 2.13
H 1.29 4.30 -0.87
C -1.41 -1.75 0.45
C 2.13 0.19 -0.78
C 2.23 -1.12 -0.27
N -1.12 3.84 0.42
C 1.07 -1.75 0.12
C 0.87 2.28 -1.43
H 3.42 -2.81 0.24
C 0.23 3.43 0.77
C 0.93 0.87 -0.90
H -1.10 4.72 -0.09
O -3.79 -1.47 0.72
C -0.19 -1.12 0.03
N -2.63 -3.88 0.62
H 0.62 4.13 1.51
C -2.57 -1.03 0.34
H 4.04 -1.89 -1.13
C -2.52 0.29 -0.18
H 1.16 -2.75 0.53
H 4.23 -1.26 0.49
H 0.16 2.46 1.28
H 2.22 3.12 0.02
H -0.52 -3.68 0.79
N -1.43 0.88 -0.58
C -1.43 -3.14 1.04
C 1.23 3.33 -0.38
Cl 3.60 0.97 -1.29
C -0.25 0.20 -0.48

Structure: Cc1cc2c(CN)c(O)cnc2c(CCCN)c1Cl

33
C10H14BN3O5
H -2.36 0.78 -2.62
C -0.79 0.67 -1.21
H 2.38 1.08 1.86
O -1.42 2.64 -2.51
C -2.57 -2.66 0.04
O -1.27 -4.28 -0.98
C 1.13 2.41 -0.79
O 0.31 -2.45 2.85
C 3.18 3.36 0.47
O 1.86 -0.70 3.00
C -1.37 1.22 -2.48
H 2.14 -1.22 3.75
H -0.42 -2.76 2.30
H -0.75 0.93 -3.32
C 0.23 -0.56 1.11
H -1.94 2.94 -1.77
C 0.30 1.26 -0.56
H -1.68 -5.04 -1.39
H -3.01 -3.42 0.69
H -1.73 -2.54 -1.75
C -0.86 -1.02 0.36
N -2.23 -3.24 -1.21
H 3.20 4.15 -0.28
N -1.35 -0.45 -0.74
H 1.04 3.13 -1.58
B 0.79 -1.28 2.36
O -1.47 -2.15 0.81
H 3.08 3.83 1.45
H 4.15 2.85 0.45
C 2.07 2.42 0.21
N 1.85 1.33 1.04
H -3.28 -1.86 -0.16
C 0.79 0.61 0.60

Structure: Cc1cc2c(CO)nc(OCNO)c(B(O)O)c2[nH]1

25
C10H9BClNO2S
C 1.20 -2.31 -0.84
C 3.31 -1.36 -0.13
H 1.51 1.86 1.00
C 1.43 -0.10 0.16
C 0.59 -1.10 -0.39
Cl 3.44 -3.82 -1.19
O -0.04 3.67 1.32
H -0.43 4.48 1.66
S 0.16 -3.55 -1.52
N 2.78 -0.24 0.29
C 2.56 -2.42 -0.70
H -2.94 2.44 1.07
C -1.35 0.33 -0.05
C -2.84 0.51 -0.19
C 0.84 1.11 0.59
O -2.30 3.12 1.26
H -1.44 -1.61 -0.91
C -0.79 -0.85 -0.48
C -0.51 1.35 0.51
B -1.00 2.75 1.04
H -3.09 1.42 -0.73
H -3.33 0.53 0.79
H 1.15 -4.42 -1.78
H 4.38 -1.48 -0.03
H -3.27 -0.32 -0.74

Structure: Cc1cc2c(S)c(Cl)cnc2cc1B(O)O

33
C13H12F2N4OS
H 0.08 -0.64 -3.35
N 1.65 1.50 1.51
N 4.46 2.61 3.71
N 3.46 3.38 3.84
N 2.37 3.07 3.09
H -2.74 -0.89 -3.40
O 2.94 -0.21 0.82
H 0.74 1.93 1.55
H 3.04 -0.56 -1.79
H 2.65 1.15 -1.67
C -1.33 -0.91 -1.75
C 0.72 -0.09 -0.06
F 0.25 -0.79 2.68
C 1.86 0.35 0.79
H -4.05 -0.14 -1.54
C -1.55 -0.84 -0.38
C 2.29 0.19 -2.04
C 0.95 -0.17 -1.45
H 2.20 0.26 -3.12
H -1.67 -1.00 2.23
H -4.50 -1.84 -1.51
H -3.44 -0.65 0.71
C -2.56 -1.40 -2.46
C 2.60 2.01 2.36
C -0.09 -0.59 -2.28
C -3.67 -1.16 -1.42
H -2.97 -2.30 0.31
C -0.82 -0.39 1.95
C -2.96 -1.26 -0.05
S 4.17 1.37 2.60
H -2.46 -2.47 -2.68
F -1.10 0.90 2.33
C -0.53 -0.44 0.48

Structure: Cc1cc2c(c(C(F)F)c1C(=O)Nc1nnns1)CCC2